Calculated bond lengths and angles (gas phase, atoms numbered as in the SMILES, hydrogens last)

CN(C)C[C@@H](C(=O)c1[nH]cc2ncnc(S)c12)c1cnn[nH]1:

bond	length (Å)
C1-N2	1.460
N2-C3	1.460
N2-C4	1.464
C4-C5	1.556
C5-C6	1.534
C6=O7	1.229
C6-C8	1.444
C8:N9	1.378
N9:C10	1.340
C10:C11	1.399
C11:N12	1.355
N12:C13	1.309
C13:N14	1.357
N14:C15	1.318
C15-S16	1.741
C15:C17	1.428
C5-C18	1.494
C18:C19	1.374
C19:N20	1.360
N20:N21	1.302
N21:N22	1.339
C17:C8	1.419
N22:C18	1.351
C17:C11	1.424

angle	value (degrees)
C1-N2-C3	110.0
C1-N2-C4	110.5
C3-N2-C4	110.6
N2-C4-C5	111.2
C4-C5-C6	109.8
C4-C5-C18	111.8
C6-C5-C18	113.1
C5-C6-O7	119.4
C5-C6-C8	117.3
O7-C6-C8	123.4
C6-C8-N9	119.1
C6-C8-C17	134.9
N9-C8-C17	106.0
C8-N9-C10	112.2

COC(=O)[C@@H]1COC(=O)[C@H]1B(O)O:

bond	length (Å)
C1-O2	1.435
O2-C3	1.335
C3=O4	1.205
C3-C5	1.507
C5-C6	1.534
C6-O7	1.438
O7-C8	1.347
C8=O9	1.203
C8-C10	1.507
C10-B11	1.585
B11-O12	1.360
B11-O13	1.351
C10-C5	1.526

angle	value (degrees)
C1-O2-C3	114.4
O2-C3-O4	124.2
O2-C3-C5	111.8
O4-C3-C5	124.0
C3-C5-C6	111.2
C3-C5-C10	112.8
C6-C5-C10	101.4
C5-C6-O7	105.6
C6-O7-C8	110.0
O7-C8-O9	122.2
O7-C8-C10	110.4
O9-C8-C10	127.3
C8-C10-B11	113.3
C8-C10-C5	103.2

COc1ccc(CO/C=C/CO)cc1:

bond	length (Å)
C1-O2	1.414
O2-C3	1.358
C3:C4	1.390
C4:C5	1.396
C5:C6	1.385
C6-C7	1.494
C7-O8	1.426
O8-C9	1.350
C9=C10	1.338
C10-C11	1.492
C11-O12	1.425
C6:C13	1.399
C13:C14	1.381
C14:C3	1.399

angle	value (degrees)
C1-O2-C3	116.9
O2-C3-C4	124.5
O2-C3-C14	115.6
C4-C3-C14	119.9
C3-C4-C5	119.3
C4-C5-C6	121.4
C5-C6-C7	121.2
C5-C6-C13	118.5
C7-C6-C13	120.3
C6-C7-O8	108.5
C7-O8-C9	115.7
O8-C9-C10	128.3
C9-C10-C11	120.6
C10-C11-O12	112.4

COc1ccc(CO/C=C\CO)cc1:

bond	length (Å)
C1-O2	1.416
O2-C3	1.356
C3:C4	1.395
C4:C5	1.393
C5:C6	1.391
C6-C7	1.501
C7-O8	1.430
O8-C9	1.368
C9=C10	1.332
C10-C11	1.495
C11-O12	1.426
C6:C13	1.395
C13:C14	1.385
C14:C3	1.395

angle	value (degrees)
C1-O2-C3	117.0
O2-C3-C4	124.3
O2-C3-C14	115.9
C4-C3-C14	119.8
C3-C4-C5	119.4
C4-C5-C6	121.4
C5-C6-C7	119.9
C5-C6-C13	118.4
C7-C6-C13	121.6
C6-C7-O8	111.2
C7-O8-C9	112.3
O8-C9-C10	122.6
C9-C10-C11	123.9
C10-C11-O12	111.2